## Geometry (calculated, gas phase, Å, at the energy minimum)

### C=CC/C=N/CC(C)(C)C, C9H17N

27
C9H17N
H -1.455 -0.396 1.473
H 3.380 0.221 -0.167
C 0.458 -0.917 -1.620
C 2.282 -2.251 -0.565
H -4.944 1.729 -0.104
H 0.869 -1.127 -2.609
H 2.088 1.179 -0.894
C 2.572 0.204 -0.900
C -0.947 0.553 1.259
H -2.208 1.856 2.372
H -0.281 -1.687 -1.391
C -1.780 1.796 1.369
C 1.571 -0.901 -0.576
C -4.185 1.741 0.664
H 1.586 -3.060 -0.337
H 3.012 0.038 -1.885
H -0.053 0.044 -1.662
H -4.516 1.721 1.694
C -2.889 1.788 0.358
H -2.586 1.806 -0.683
H 2.728 -2.455 -1.539
H 1.787 -0.659 1.545
H 0.313 -1.521 1.067
N 0.272 0.590 0.914
H -1.123 2.653 1.218
H 3.078 -2.267 0.180
C 0.972 -0.677 0.818

Rotational constants (GHz): 2.904, 0.532, 0.512

### C=CC/C=N/CC(F)F, C6H9F2N

18
C6H9F2N
H -1.457 -0.200 1.910
H -0.035 1.831 1.297
H 1.385 0.985 1.942
C -0.865 -0.199 -2.860
C 0.424 0.853 1.441
H 1.023 0.739 -2.891
H 1.164 -0.723 0.069
F -1.545 -1.116 -2.124
H -0.721 -1.260 3.971
C -0.056 -0.623 3.406
F -0.661 -0.743 -4.087
H -1.496 0.682 -2.967
N 0.234 0.799 -0.970
C 0.464 0.094 -2.213
C -0.451 -0.034 2.280
H 0.943 -0.476 3.795
H 1.001 -0.853 -2.091
C 0.648 0.243 0.091

Rotational constants (GHz): 4.146, 0.613, 0.558

### C=CC/C=N\CCC#N, C7H10N2

19
C7H10N2
C 2.423 1.202 0.134
C 1.528 1.482 -0.812
C -2.006 -1.016 1.186
C 0.627 -0.870 -0.824
H -0.521 0.934 -1.061
N -3.121 -0.399 -1.102
C -0.544 -0.565 1.193
H -2.056 -2.093 1.336
H 3.148 1.941 0.443
H 2.458 0.236 0.618
C 0.465 0.543 -1.317
H 1.533 2.464 -1.270
H -2.558 -0.529 1.989
H -0.480 0.508 1.002
N 0.210 -1.385 0.262
H 0.499 0.525 -2.408
C -2.650 -0.689 -0.086
H -0.144 -0.751 2.189
H 1.192 -1.538 -1.471

Rotational constants (GHz): 2.859, 0.999, 0.876

### C=CC/C=N/CCC(=O)O, C7H11NO2

21
C7H11NO2
H -3.441 -0.195 -2.769
C 0.340 0.154 0.514
C 0.772 -0.424 -1.690
H 0.261 1.870 3.874
H -0.191 -1.160 2.074
O -2.679 -0.770 -2.920
H 0.907 0.656 -1.808
C -0.344 -0.908 -2.598
H 0.461 1.201 0.215
H 1.696 -0.925 -1.978
H -0.547 -1.965 -2.432
O -1.705 0.941 -1.856
H -0.065 -0.794 -3.648
C -1.614 -0.131 -2.395
H 2.108 -0.264 2.683
N 0.472 -0.794 -0.317
C 0.033 -0.100 1.959
H 2.028 1.541 4.308
C 1.192 0.298 2.826
H -0.847 0.479 2.246
C 1.160 1.290 3.714

Rotational constants (GHz): 3.174, 0.522, 0.483

### C=CC/C=N\CNC(C)=O, C7H12N2O

22
C7H12N2O
C -0.318 -1.454 -2.465
H -0.221 2.170 1.672
H 1.481 -2.043 -1.507
C -0.768 -0.459 -3.229
H -0.688 -2.458 -2.638
C 1.286 0.044 -1.215
H -0.428 0.559 -3.096
C 0.674 -1.326 -1.342
C -0.523 0.985 -0.042
H -1.142 1.760 -0.488
H 0.205 -1.608 -0.396
H 2.270 0.176 -1.659
C 0.103 0.619 3.667
C -0.143 0.215 2.235
H -1.013 0.023 -0.173
H 0.971 0.077 4.033
N 0.798 1.078 -0.654
O -0.133 -0.953 1.884
N -0.427 1.234 1.375
H 0.260 1.688 3.787
H -1.488 -0.646 -4.011
H -0.756 0.319 4.263

Rotational constants (GHz): 2.848, 0.694, 0.648

### C=CC/C=N/CO, C5H9NO

16
C5H9NO
C -2.920 0.263 1.072
C 2.152 -0.337 -1.484
O 2.691 0.852 -2.001
H -0.226 -0.963 -0.906
H 0.204 0.197 1.911
H -3.171 -0.738 1.396
C 0.306 -0.466 -0.086
C -0.469 -0.245 1.178
C -1.652 0.645 0.930
H 1.461 -0.714 -2.242
H -0.818 -1.207 1.559
H -1.430 1.655 0.603
N 1.507 -0.079 -0.214
H 3.168 1.277 -1.283
H -3.737 0.942 0.875
H 2.934 -1.081 -1.308

Rotational constants (GHz): 8.804, 0.971, 0.934